# Tautomers, calculated (isolated molecules, 298.15 K, ±0.4 to 0.8 kcal/mol)

| tautomer A | tautomer B | ΔH (A to B) (kcal/mol) | ΔG (A to B) (kcal/mol) | B at equilibrium (%) |
| --- | --- | --- | --- | --- |
| C=C(O)N=c1ccc2ccc([N+](=O)[O-])[nH]c-2c1 | CC(=O)Nc1ccc2ccc([N+](=O)[O-])nc2c1 | -44.6 | -45.5 | >99 |
| CC(=O)N=c1ccc2ccc([N+](=O)[O-])[nH]c-2c1 | CC(=O)Nc1ccc2ccc([N+](=O)[O-])nc2c1 | -27.9 | -28.2 | >99 |
| C=C(O)Nc1ccc2ccc([N+](=O)[O-])nc2c1 | CC(=O)Nc1ccc2ccc([N+](=O)[O-])nc2c1 | -23.7 | -24.3 | >99 |
| CC(O)=Nc1ccc2ccc([N+](=O)[O-])nc2c1 | CC(=O)Nc1ccc2ccc([N+](=O)[O-])nc2c1 | -9.5 | -10.1 | >99 |
| OC(=CC1CO1)SCc1ccc(C(F)(F)F)cc1 | O=C(CC1CO1)SCc1ccc(C(F)(F)F)cc1 | -15.3 | -15.6 | >99 |
| C=C(O)Nc1nc(OC)cs1 | COc1csc(NC(C)=O)n1 | -22.8 | -23.2 | >99 |
| COc1csc(=NC(C)=O)[nH]1 | COc1csc(NC(C)=O)n1 | -7.5 | -7.7 | >99 |
| COc1csc(N=C(C)O)n1 | COc1csc(NC(C)=O)n1 | -4.5 | -5.3 | >99 |
| C=C(O)N=c1[nH]c(OC)cs1 | COc1csc(NC(C)=O)n1 | -30.8 | -31.0 | >99 |
| c1ccc(Cc2cnc(-c3ccccc3)[nH]2)cc1 | c1ccc(Cc2c[nH]c(-c3ccccc3)n2)cc1 | -0.5 | -0.5 | 70 |
| COC(O)=COC(=O)C(O)=C(C)O | COC(=O)COC(=O)C(O)C(C)=O | -29.9 | -29.6 | >99 |
| COC(=O)COC(O)C(=O)C(C)=O | COC(=O)COC(=O)C(O)C(C)=O | -19.3 | -18.3 | >99 |
| COC(O)=COC(=O)C(O)C(C)=O | COC(=O)COC(=O)C(O)C(C)=O | -26.9 | -26.6 | >99 |
| C=C(O)C(O)=C(O)OC=C(O)OC | COC(=O)COC(=O)C(O)C(C)=O | -62.1 | -61.6 | >99 |
| [O-][N+](O)=COC=CO | O=CCOC[N+](=O)[O-] | -21.3 | -20.9 | >99 |
| O=[N+]([O-])COC=CO | O=CCOC[N+](=O)[O-] | -6.3 | -6.2 | >99 |
| O=CCOC=[N+]([O-])O | O=CCOC[N+](=O)[O-] | -13.5 | -13.3 | >99 |